Calculated tautomeric equilibria (gas phase, 298.15 K, machine-learned potential, ±0.4 kcal/mol)

tautomer A	tautomer B	ΔH (A to B) (kcal/mol)	ΔG (A to B) (kcal/mol)
CC(=O)OCc1ccc(N)cc1	C=C(O)OCc1ccc(N)cc1	26.1	26.4
C#Cc1cc(O)cc(O)c1	C#CC1=CC(=O)CC(=O)C1	10.9	9.7
C#Cc1cc(O)cc(O)c1	C#CC1=CC(O)=CC(=O)C1	13.0	12.0
C#Cc1cc(O)cc(O)c1	C#CC1=CC(=O)C=C(O)C1	12.0	11.3
C#Cc1cc(O)cc(O)c1	C#CC1=CC(=O)CC(O)=C1	15.4	14.3
C=CC1CCC(C(C)=O)C1	C=CC1CCC(C(=C)O)C1	11.7	12.2
C=CC1CCC(C(C)=O)C1	C=CC1CCC(=C(C)O)C1	8.7	8.7
O=Cc1nn[nH]n1	O=Cc1nnn[nH]1	-0.8	-0.8
O=Cc1nn[nH]n1	OC=C1N=NN=N1	20.9	21.1
CC(C)c1cccc(NC(=O)CBr)c1	CC(C)c1cccc(NC(O)=CBr)c1	22.9	23.1
CC(C)c1cccc(NC(=O)CBr)c1	CC(C)c1cccc(N=C(O)CBr)c1	11.9	12.5
COC1NC(=O)C1C=O	COC1NC(O)=C1C=O	19.9	20.6
COC1NC(=O)C1C=O	COC1NC(=O)C1=CO	6.6	7.1
COC1NC(=O)C1C=O	COC1N=C(O)C1=CO	23.0	23.4
COC1NC(=O)C1C=O	COC1N=C(O)C1C=O	16.5	16.7
C#CC(CC(N)=O)Oc1ccon1	C#CC(CC(=N)O)Oc1ccon1	12.6	12.4
C#CC(CC(N)=O)Oc1ccon1	C#CC(C=C(N)O)Oc1ccon1	16.1	16.9
CC(=O)C=C(O)Cl	C=C(O)C=C(O)Cl	19.0	19.3
CC(=O)C=C(O)Cl	C=C(O)CC(=O)Cl	7.2	7.2
CC(=O)C=C(O)Cl	CC(O)=CC(=O)Cl	-7.0	-6.7
CC(=O)C=C(O)Cl	CC(=O)CC(=O)Cl	-3.3	-4.5
CC(=O)OC=C(C)O	CC(=O)COC(C)=O	-8.9	-9.1
CC(=O)OC=C(C)O	C=C(O)OCC(C)=O	17.3	17.9
CC(=O)OC=C(C)O	C=C(O)COC(C)=O	0.8	1.7
CC(=O)OC=C(C)O	C=C(O)OC=C(C)O	25.5	26.2
C=CNC(C=C)CC#N	C=CC(CC#N)N=CC	-6.4	-7.1